**Calculated bonds broken and formed (isolated molecules, 298.15 K, bond dissociation enthalpies in kcal/mol, ±0.5 kcal/mol)**

CC(C)Nc1nnon1 + hydrogen ([H][H]) → c1nnon1 + CC(C)N: ΔH -4.2 kcal/mol
  broken: C-N in CC(C)Nc1nnon1 115.5, H-H in hydrogen ([H][H]) 104.1
  formed: C-H in c1nnon1 123.1, N-H in CC(C)N 100.7

C=CCNCC(N)=O + chlorine (ClCl) → C=CCNCl + NC(=O)CCl: ΔH -0.6 kcal/mol
  broken: N-C in C=CCNCC(N)=O 81.8, Cl-Cl in chlorine (ClCl) 57.8
  formed: N-Cl in C=CCNCl 60.0, C-Cl in NC(=O)CCl 80.2

CC(C)C1=NNCC1 + hydrogen ([H][H]) → methane (C) + CCC1=NNCC1: ΔH -11.4 kcal/mol
  broken: C-C in CC(C)C1=NNCC1 72.0, H-H in hydrogen ([H][H]) 104.1
  formed: C-H in methane (C) 104.7, C-H in CCC1=NNCC1 82.8